# Bond strengths (calculated, gas phase, 298.15 K, ±0.02 eV)

## CP(C)C(c1ccccc1)S(C)(=O)=O

| bond | radicals formed | bond dissociation enthalpy (eV) |
| --- | --- | --- |
| C-S | CP(C)[CH]c1ccccc1 + C[S](=O)=O | 2.558 |
| C-P | C[P]C + CS(=O)(=O)[CH]c1ccccc1 | 2.803 |
| C-S | CP(C)C(c1ccccc1)[S](=O)=O + methyl radical ([CH3]) | 3.023 |
| C-P | methyl radical ([CH3]) + C[P]C(c1ccccc1)S(C)(=O)=O | 3.236 |
| C-H | CP(C)[C](c1ccccc1)S(C)(=O)=O + hydrogen atom ([H]) | 3.905 |
| C-C | CP(C)[CH]S(C)(=O)=O + phenyl radical ([c]1ccccc1) | 4.209 |
| C-H | [CH2]P(C)C(c1ccccc1)S(C)(=O)=O + hydrogen atom ([H]) | 4.245 |
| C-H | [CH2]S(=O)(=O)C(c1ccccc1)P(C)C + hydrogen atom ([H]) | 4.536 |
| C-H | CP(C)C(c1[c]cccc1)S(C)(=O)=O + hydrogen atom ([H]) | 4.867 |
| C-H | CP(C)C(c1c[c]ccc1)S(C)(=O)=O + hydrogen atom ([H]) | 4.896 |
| C-H | CP(C)C(c1cc[c]cc1)S(C)(=O)=O + hydrogen atom ([H]) | 4.902 |

## NCC1CCCC(F)C1

| bond | radicals formed | bond dissociation enthalpy (eV) |
| --- | --- | --- |
| C-C | [CH2]N + FC1C[CH]CCC1 | 3.529 |
| C-N | amino radical ([NH2]) + [CH2]C1CCCC(F)C1 | 3.714 |
| C-H | N[CH]C1CCCC(F)C1 + hydrogen atom ([H]) | 3.994 |
| C-H | NC[C]1CCCC(F)C1 + hydrogen atom ([H]) | 4.226 |
| C-H | NCC1CCC[C](F)C1 + hydrogen atom ([H]) | 4.258 |
| N-H | [NH]CC1CCCC(F)C1 + hydrogen atom ([H]) | 4.295 |
| C-H | NCC1C[CH]CC(F)C1 + hydrogen atom ([H]) | 4.296 |
| C-H | NCC1[CH]CCC(F)C1 + hydrogen atom ([H]) | 4.300 |
| C-H | NCC1CC[CH]C(F)C1 + hydrogen atom ([H]) | 4.341 |
| C-H | NCC1[CH]C(F)CCC1 + hydrogen atom ([H]) | 4.352 |
| C-F | NCC1C[CH]CCC1 + fluorine atom ([F]) | 5.008 |

## O=C1CC(C(F)(F)F)CN1O

| bond | radicals formed | bond dissociation enthalpy (eV) |
| --- | --- | --- |
| N-O | O=C1CC(C(F)(F)F)C[N]1 + hydroxyl radical ([OH]) | 3.011 |
| O-H | [O]N1CC(C(F)(F)F)CC1=O + hydrogen atom ([H]) | 3.497 |
| C-H | O=C1CC(C(F)(F)F)[CH]N1O + hydrogen atom ([H]) | 4.055 |
| C-H | O=C1[CH]C(C(F)(F)F)CN1O + hydrogen atom ([H]) | 4.160 |
| C-C | O=C1C[CH]CN1O + F[C](F)F | 4.248 |
| C-H | O=C1C[C](C(F)(F)F)CN1O + hydrogen atom ([H]) | 4.344 |
| C-F | O=C1CC([C](F)F)CN1O + fluorine atom ([F]) | 5.528 |

## N#Cc1nc(C(=O)O)cs1

| bond | radicals formed | bond dissociation enthalpy (eV) |
| --- | --- | --- |
| C-C | N#Cc1n[c]cs1 + O=[C]O | 4.628 |
| C-O | N#Cc1nc([C]=O)cs1 + hydroxyl radical ([OH]) | 4.795 |
| O-H | N#Cc1nc(C([O])=O)cs1 + hydrogen atom ([H]) | 4.848 |
| C-H | N#Cc1nc(C(=O)O)[c]s1 + hydrogen atom ([H]) | 5.259 |
| C-C | [C]#N + O=C(O)c1cs[c]n1 | 5.522 |

## CN(C)C1CCCCC1CN

| bond | radicals formed | bond dissociation enthalpy (eV) |
| --- | --- | --- |
| C-N | methyl radical ([CH3]) + C[N]C1CCCCC1CN | 3.324 |
| C-N | C[N]C + NCC1[CH]CCCC1 | 3.392 |
| C-C | CN(C)C1[CH]CCCC1 + [CH2]N | 3.552 |
| C-N | [CH2]C1CCCCC1N(C)C + amino radical ([NH2]) | 3.736 |
| C-H | CN(C)C1CCCCC1[CH]N + hydrogen atom ([H]) | 3.946 |
| C-H | [CH2]N(C)C1CCCCC1CN + hydrogen atom ([H]) | 3.968 |
| C-H | CN(C)[C]1CCCCC1CN + hydrogen atom ([H]) | 4.049 |
| C-H | CN(C)C1CCCC[C]1CN + hydrogen atom ([H]) | 4.249 |
| C-H | CN(C)C1[CH]CCCC1CN + hydrogen atom ([H]) | 4.290 |
| C-H | CN(C)C1CCC[CH]C1CN + hydrogen atom ([H]) | 4.292 |
| C-H | CN(C)C1C[CH]CCC1CN + hydrogen atom ([H]) | 4.293 |
| C-H | CN(C)C1CC[CH]CC1CN + hydrogen atom ([H]) | 4.294 |
| N-H | CN(C)C1CCCCC1C[NH] + hydrogen atom ([H]) | 4.354 |